Calculated forces (hartree/bohr, ±0.00018) and positions (bohr), distorted molecules. Atoms in the order of the SMILES, hydrogens last

**CC(C)c1cccc(C2CCC2)c1**

Energy above the relaxed shape: 0.0577 hartree

{"atoms": ["C", "C", "C", "C", "C", "C", "C", "C", "C", "C", "C", "C", "C", "H", "H", "H", "H", "H", "H", "H", "H", "H", "H", "H", "H", "H", "H", "H", "H", "H", "H"],
 "forces": [[-0.0068, 0.0179, -0.0222], [0.0078, 0.0124, -0.0441], [0.0055, -0.0089, 0.0158], [0.048, -0.0069, 0.0195], [0.0729, 0.0041, 0.0409], [-0.0465, 0.0495, 0.0417], [0.0347, -0.0166, -0.0203], [-0.069, 0.0065, 0.0061], [0.0494, 0.0189, 0.0316], [0.026, 0.0753, -0.0855], [0.0403, -0.0292, 0.003], [0.0185, -0.0112, -0.0056], [-0.0467, 0.0137, -0.0093], [-0.0096, -0.0105, 0.0248], [-0.0009, 0.0016, 0.0105], [0.0263, -0.0231, -0.0141], [-0.0074, -0.0016, 0.0045], [-0.0035, -0.0019, 0.0041], [-0.0033, 0.0067, 0.0041], [0.0024, -0.0036, -0.0005], [-0.0429, -0.0059, -0.0313], [-0.002, -0.035, -0.0419], [-0.0054, 0.0028, 0.0038], [0.0032, -0.0048, -0.0028], [-0.0603, -0.0372, 0.0806], [0.028, -0.0358, -0.0152], [-0.0401, 0.0153, 0.0079], [-0.0078, -0.0007, -0.0032], [-0.0038, 0.0056, -0.0052], [-0.009, 0.0063, 0.0041], [0.002, -0.0035, -0.0018]],
 "positions": [[4.265, -4.207, -0.123], [4.903, -1.426, -0.182], [5.253, -0.551, -3.046], [2.9, 0.135, 0.99], [3.486, 1.585, 3.086], [1.756, 2.894, 4.442], [-0.812, 2.856, 3.619], [-1.316, 1.422, 1.438], [-4.227, 1.321, 0.48], [-5.565, -1.214, 0.16], [-6.926, 0.085, -2.199], [-4.769, 2.006, -2.255], [0.509, -0.005, 0.201], [4.153, -4.911, 1.728], [2.625, -4.642, -1.315], [5.794, -5.075, -1.015], [6.758, -1.078, 0.678], [3.562, -0.816, -4.19], [6.76, -1.674, -3.948], [5.713, 1.462, -3.104], [5.541, 1.647, 4.005], [2.185, 4.193, 6.223], [-2.264, 3.916, 4.542], [-5.317, 2.576, 1.735], [-6.588, -1.84, 1.545], [-4.257, -2.51, -0.455], [-8.577, 0.922, -1.592], [-7.123, -1.087, -3.858], [-5.105, 3.975, -2.642], [-3.205, 1.293, -3.457], [-0.063, -1.089, -1.428]]}

**CP(C)(=O)c1ccc(C#N)cc1**

Energy above the relaxed shape: 0.3146 hartree

{"atoms": ["C", "P", "C", "O", "C", "C", "C", "C", "C", "N", "C", "C", "H", "H", "H", "H", "H", "H", "H", "H", "H", "H"],
 "forces": [[-0.058, -0.0507, 0.1182], [-0.1634, 0.0207, 0.1962], [-0.0206, -0.0961, -0.0253], [0.0637, 0.037, -0.1009], [0.0129, -0.212, 0.0771], [-0.1669, 0.0832, 0.0909], [0.0967, -0.132, -0.0369], [-0.0344, -0.0875, 0.0445], [-0.4531, 0.1878, 0.1391], [0.472, -0.1861, -0.1376], [0.0241, 0.077, -0.007], [0.1324, 0.154, -0.1938], [-0.0397, 0.0204, -0.0399], [0.0712, 0.0821, -0.0781], [0.0463, -0.0515, -0.0125], [-0.0376, 0.0127, 0.0234], [0.0325, 0.0365, -0.0429], [0.004, 0.0409, 0.0115], [0.0305, -0.0035, -0.0316], [0.0118, 0.0794, -0.0198], [-0.0279, 0.002, 0.0012], [0.0036, -0.0143, 0.0243]],
 "positions": [[-2.031, 3.632, 3.182], [-2.924, 0.797, 1.485], [-4.889, 1.949, -0.855], [-4.489, -0.763, 3.785], [-0.441, -0.34, 0.186], [0.547, -3.106, 0.755], [2.615, -3.97, -0.024], [4.204, -2.616, -1.9], [6.323, -3.813, -3.006], [8.06, -4.466, -3.473], [3.27, -0.43, -2.47], [1.149, 0.666, -1.106], [-0.632, 2.998, 4.888], [-1.209, 4.79, 2.068], [-3.854, 4.976, 3.891], [-6.523, 2.73, -0.149], [-4.148, 3.202, -2.089], [-5.418, 0.044, -1.892], [-0.826, -3.869, 2.283], [2.764, -6.388, 0.544], [4.638, 0.72, -3.581], [0.787, 2.569, -2.059]]}

**C#C/C=C/C=C/C=C\Oc1ccccc1**

Energy above the relaxed shape: 0.0155 hartree

{"atoms": ["C", "C", "C", "C", "C", "C", "C", "C", "O", "C", "C", "C", "C", "C", "C", "H", "H", "H", "H", "H", "H", "H", "H", "H", "H", "H", "H"],
 "forces": [[-0.0111, -0.0108, 0.0128], [0.013, 0.0186, -0.0166], [0.0122, -0.0069, 0.0109], [-0.0241, -0.0149, -0.0022], [-0.0013, 0.0089, -0.0217], [0.0062, -0.0139, 0.0355], [0.0534, 0.0428, -0.0125], [-0.0726, -0.0496, -0.0092], [0.0314, 0.007, 0.0212], [-0.014, 0.0118, 0.0315], [0.02, -0.0027, -0.0095], [0.0224, 0.0179, 0.0467], [-0.0222, -0.0229, -0.0458], [0.0076, 0.01, -0.0327], [-0.0263, -0.0106, 0.0098], [0.0009, -0.0016, -0.0006], [-0.0021, 0.0048, -0.0024], [0.0039, 0.0005, 0.0083], [0.0007, -0.0011, 0.0036], [-0.0048, 0.0062, -0.0171], [-0.001, -0.0024, 0.0034], [0.0083, 0.0151, -0.0117], [-0.005, -0.0053, -0.0096], [-0.0009, 0.0007, -0.0004], [-0.0008, 0.0005, 0.0015], [0.001, 0.0004, 0.0184], [0.0052, -0.0023, -0.0115]],
 "positions": [[11.085, 7.624, -2.459], [9.965, 6.105, -1.136], [8.705, 4.338, 0.408], [6.488, 3.281, -0.16], [5.22, 1.409, 1.457], [2.975, 0.371, 0.8], [1.652, -1.485, 2.427], [-0.514, -2.435, 1.828], [-1.737, -2.114, -0.503], [-4.278, -2.404, -0.572], [-5.87, -1.94, 1.546], [-8.466, -2.287, 1.265], [-9.451, -2.945, -0.962], [-7.881, -3.428, -3.013], [-5.27, -3.029, -2.885], [11.954, 9.072, -3.544], [9.68, 3.701, 2.11], [5.531, 3.753, -1.938], [6.174, 0.84, 3.167], [1.982, 0.93, -0.841], [2.536, -2.009, 4.18], [-1.491, -3.843, 3.064], [-5.05, -1.27, 3.33], [-9.661, -1.949, 2.888], [-11.462, -3.201, -1.203], [-8.643, -3.877, -4.913], [-4.019, -3.311, -4.429]]}

**O[C@@H]([SiH3])Cl**

Energy above the relaxed shape: 0.0429 hartree

{"atoms": ["O", "C", "Si", "Cl", "H", "H", "H", "H", "H"],
 "forces": [[-0.0079, -0.0175, -0.015], [-0.0625, -0.0274, 0.0008], [-0.0839, -0.0746, -0.0914], [0.0154, -0.0026, -0.0048], [0.0205, 0.0517, 0.0003], [0.0393, -0.0133, 0.0372], [0.0494, 0.0905, 0.0716], [0.011, -0.0046, -0.0095], [0.0187, -0.0022, 0.0108]],
 "positions": [[-0.855, -3.052, -0.19], [0.188, -0.917, 0.996], [0.782, 1.869, -1.023], [-2.144, 0.229, 3.399], [-1.291, -4.717, 0.661], [1.836, -1.369, 1.898], [1.757, 3.61, 0.274], [2.465, 1.158, -3.038], [-1.754, 2.593, -2.264]]}